**Geometry of C=CC[C@@H]1C(=O)NC(=O)[C@H]1C(C)C, C10H15NO2, calculated (gas phase, Å, at the energy minimum)**

Rotational constants (GHz): 0.881, 0.715, 0.541

28
C10H15NO2
C 0.738 -0.236 -0.092
C -1.064 2.313 -0.423
H 0.604 2.341 0.899
H -2.088 1.980 -0.559
H -1.078 -2.315 0.589
H 0.577 -2.937 0.620
C -0.387 1.884 0.838
H 2.210 -0.790 2.826
H -1.764 -0.657 -1.315
O -0.167 0.187 3.365
H 1.078 -1.768 -1.508
C 1.932 -0.675 0.739
C -0.224 -2.591 -0.034
H -1.236 -0.095 0.859
H -0.957 2.216 1.708
C -0.487 3.048 -1.373
H 0.532 3.397 -1.269
O 2.981 -1.113 0.339
H -0.532 -3.434 -0.651
H -1.020 3.328 -2.270
H -1.194 -1.837 -2.489
C -0.885 -1.000 -1.864
C 0.336 0.007 2.286
C -0.246 0.356 0.926
C 0.224 -1.431 -0.915
N 1.596 -0.523 2.073
H -0.560 -0.187 -2.513
H 1.080 0.532 -0.790